Computed conformers (isolated molecules, atoms numbered as in the SMILES, hydrogens last, machine-learned potential, ±0.004 eV)

**CN(C)/C=C/C=C\C=C\C(=O)O**

conformer: shape | energy above the lowest (eV)
1: C1-N2-C4-C5 154°; C4-C5-C6-C7 -179°; C6-C7-C8-C9 -180°; C8-C9-C10-O11 -1°; C9-C10-O12-H25 180° | 0.000
2: C1-N2-C4-C5 154°; C4-C5-C6-C7 -179°; C6-C7-C8-C9 -180°; C8-C9-C10-O11 180°; C9-C10-O12-H25 180° | 0.022
3: C1-N2-C4-C5 154°; C4-C5-C6-C7 179°; C6-C7-C8-C9 -28°; C8-C9-C10-O11 -2°; C9-C10-O12-H25 -180° | 0.151
4: C1-N2-C4-C5 151°; C4-C5-C6-C7 -34°; C6-C7-C8-C9 171°; C8-C9-C10-O11 -179°; C9-C10-O12-H25 -180° | 0.160
5: C1-N2-C4-C5 -8°; C4-C5-C6-C7 -179°; C6-C7-C8-C9 29°; C8-C9-C10-O11 -179°; C9-C10-O12-H25 -180° | 0.161

**CN(C)/C=C/C=C/C=C\C1CC1**

1: C1-N2-C4-C5 149°; C4-C5-C6-C7 -179°; C6-C7-C8-C9 -179°; C8-C9-C10-C11 127° | 0.000
2: C1-N2-C4-C5 -148°; C4-C5-C6-C7 180°; C6-C7-C8-C9 178°; C8-C9-C10-C11 146° | 0.006
3: C1-N2-C4-C5 -148°; C4-C5-C6-C7 179°; C6-C7-C8-C9 179°; C8-C9-C10-C11 37° | 0.059
4: C1-N2-C4-C5 147°; C4-C5-C6-C7 -28°; C6-C7-C8-C9 -179°; C8-C9-C10-C11 123° | 0.119
5: C1-N2-C4-C5 7°; C4-C5-C6-C7 -24°; C6-C7-C8-C9 -178°; C8-C9-C10-C11 -60° | 0.123

**CN(C)/C=C/C=C\C=C/C1CC1**

1: C1-N2-C4-C5 150°; C4-C5-C6-C7 -179°; C6-C7-C8-C9 178°; C8-C9-C10-C11 147° | 0.000
2: C1-N2-C4-C5 -9°; C4-C5-C6-C7 179°; C6-C7-C8-C9 52°; C8-C9-C10-C11 150° | 0.069
3: C1-N2-C4-C5 -6°; C4-C5-C6-C7 36°; C6-C7-C8-C9 -170°; C8-C9-C10-C11 147° | 0.129
4: C1-N2-C4-C5 9°; C4-C5-C6-C7 -178°; C6-C7-C8-C9 178°; C8-C9-C10-C11 -35° | 0.132
5: C1-N2-C4-C5 -9°; C4-C5-C6-C7 -178°; C6-C7-C8-C9 49°; C8-C9-C10-C11 42° | 0.178

**CN(C)/C=C/C=C\C=C\C1CC1**

1: C1-N2-C4-C5 149°; C4-C5-C6-C7 180°; C6-C7-C8-C9 -180°; C8-C9-C10-C11 21° | 0.000
2: C1-N2-C4-C5 8°; C4-C5-C6-C7 180°; C6-C7-C8-C9 180°; C8-C9-C10-C11 -22° | 0.000
3: C1-N2-C4-C5 -147°; C4-C5-C6-C7 36°; C6-C7-C8-C9 -172°; C8-C9-C10-C11 90° | 0.132
4: C1-N2-C4-C5 8°; C4-C5-C6-C7 177°; C6-C7-C8-C9 -39°; C8-C9-C10-C11 -22° | 0.133
5: C1-N2-C4-C5 -148°; C4-C5-C6-C7 -177°; C6-C7-C8-C9 38°; C8-C9-C10-C11 -24° | 0.146

**CN(C)/C=C/C=C\C=C/CCO**

1: C1-N2-C4-C5 151°; C4-C5-C6-C7 -179°; C6-C7-C8-C9 -178°; C8-C9-C10-C11 -95°; C9-C10-C11-O12 65° | 0.000
2: C1-N2-C4-C5 150°; C4-C5-C6-C7 -180°; C6-C7-C8-C9 -179°; C8-C9-C10-C11 83°; C9-C10-C11-O12 58° | 0.059
3: C1-N2-C4-C5 -150°; C4-C5-C6-C7 -180°; C6-C7-C8-C9 178°; C8-C9-C10-C11 95°; C9-C10-C11-O12 179° | 0.080
4: C1-N2-C4-C5 150°; C4-C5-C6-C7 -179°; C6-C7-C8-C9 178°; C8-C9-C10-C11 -117°; C9-C10-C11-O12 -63° | 0.091
5: C1-N2-C4-C5 -9°; C4-C5-C6-C7 180°; C6-C7-C8-C9 -174°; C8-C9-C10-C11 -106°; C9-C10-C11-O12 69° | 0.120

**CN(C)/C=C/C=C\C=C\CCO**

1: C1-N2-C4-C5 150°; C4-C5-C6-C7 -180°; C6-C7-C8-C9 180°; C8-C9-C10-C11 -105°; C9-C10-C11-O12 63° | 0.000
2: C1-N2-C4-C5 150°; C4-C5-C6-C7 -180°; C6-C7-C8-C9 180°; C8-C9-C10-C11 -109°; C9-C10-C11-O12 -61° | 0.073
3: C1-N2-C4-C5 -9°; C4-C5-C6-C7 -180°; C6-C7-C8-C9 179°; C8-C9-C10-C11 -116°; C9-C10-C11-O12 -177° | 0.077
4: C1-N2-C4-C5 9°; C4-C5-C6-C7 -179°; C6-C7-C8-C9 -179°; C8-C9-C10-C11 123°; C9-C10-C11-O12 63° | 0.092
5: C1-N2-C4-C5 149°; C4-C5-C6-C7 -179°; C6-C7-C8-C9 179°; C8-C9-C10-C11 0°; C9-C10-C11-O12 180° | 0.111